Geometry and vibrations, computed (isolated molecules, Å, at the energy minimum)

**CC(C)([C@H]1CSC[C@@H](C(F)(F)F)C1)S(C)(=O)=O, C10H17F3O2S2**

34
CC(C)([C@H]1CSC[C@@H](C(F)(F)F)C1)S(C)(=O)=O C10H17F3O2S2
H -0.551 0.123 1.122
H -2.447 1.273 -0.012
F -3.686 2.309 -2.029
C -2.783 1.323 -2.076
S -0.101 2.895 0.604
H 1.494 1.585 -0.601
H 0.537 0.069 3.077
H 0.584 -3.282 0.392
F -2.148 1.426 -3.252
H -0.804 -2.307 0.899
H -0.420 -2.483 -0.813
C 0.926 -1.155 0.227
H -0.231 0.342 -1.890
F -3.464 0.169 -2.097
S 1.937 -1.308 1.742
O 2.348 -2.679 1.853
C 0.844 -0.972 3.092
C -0.831 0.227 -0.984
C 0.094 0.157 0.239
H 2.510 -2.150 -0.854
H -0.008 -1.645 3.055
H 1.440 -1.176 3.979
C 0.013 -2.382 0.180
H -1.396 -0.697 -1.083
H 1.640 1.418 1.138
H 1.419 -1.205 -1.866
C -1.827 1.386 -0.904
O 2.945 -0.283 1.738
C 0.926 1.440 0.320
H -0.537 2.898 -1.751
C -1.142 2.746 -0.856
H 2.647 -0.392 -0.876
H -1.874 3.549 -0.799
C 1.945 -1.221 -0.912

Vibrational wavenumbers, cm⁻¹: 18, 47, 61, 94, 105, 115, 159, 198, 204, 216, 230, 244, 249, 262, 273, 296, 303, 312, 341, 352, 366, 386, 412, 465, 476, 498, 520, 540, 568, 581, 664, 689, 766, 778, 799, 824, 847, 857, 894, 911, 963, 966, 967, 974, 1012, 1030, 1077, 1106, 1123, 1130, 1146, 1159, 1168, 1207, 1221, 1243, 1256, 1268, 1286, 1300, 1309, 1332, 1350, 1357, 1370, 1376, 1388, 1406, 1414, 1426, 1462, 1465, 1477, 1481, 1491, 1502, 1507, 1515, 1524, 3025, 3043, 3045, 3049, 3052, 3056, 3062, 3065, 3118, 3126, 3127, 3131, 3144, 3149, 3151, 3165, 3176
Zero-point energy: 170.6 kcal/mol
Entropy at 298.15 K (vibrations below 60 cm^-1 counted as 60): 565.0 J/(mol K)
Rotational constants (GHz): 0.723, 0.212, 0.186

**CC(C)[C@H]1CCN[C@H]1Br, C7H14BrN**

23
CC(C)[C@H]1CCN[C@H]1Br C7H14BrN
N -0.617 -1.737 -1.643
H -2.209 -2.303 -0.357
H -0.748 -3.295 -0.242
H 0.129 0.088 -2.318
C 1.005 2.121 -0.389
Br -2.179 0.688 -1.556
C 0.216 -0.247 -0.110
H 2.028 0.674 1.743
H 0.493 0.378 2.562
H -1.134 -2.007 -2.465
H 0.459 2.266 -1.321
H 2.011 1.769 -0.628
C -1.117 -2.281 -0.375
H -1.397 -0.819 1.210
C -0.404 -0.368 -1.494
H 1.243 -0.606 -0.249
C -0.575 -1.302 0.683
H -0.726 1.485 0.696
H 0.049 -1.803 1.419
C 1.009 1.045 1.872
H 1.069 2.028 2.338
H 1.099 3.093 0.095
C 0.295 1.133 0.528

Vibrational wavenumbers, cm⁻¹: 77, 104, 119, 131, 195, 237, 247, 287, 327, 343, 434, 467, 527, 628, 679, 802, 860, 863, 905, 934, 953, 975, 1007, 1012, 1054, 1100, 1131, 1166, 1178, 1208, 1231, 1234, 1266, 1283, 1302, 1315, 1336, 1362, 1390, 1405, 1416, 1422, 1466, 1494, 1498, 1503, 1512, 1520, 1533, 3002, 3025, 3028, 3037, 3053, 3071, 3096, 3098, 3104, 3114, 3116, 3128, 3168, 3590
Zero-point energy: 128.8 kcal/mol
Entropy at 298.15 K (vibrations below 60 cm^-1 counted as 60): 418.0 J/(mol K)
Rotational constants (GHz): 1.397, 0.927, 0.668

**CC(C)[C@H]1CCN[C@@H]1Br, C7H14BrN**

23
CC(C)[C@H]1CCN[C@@H]1Br C7H14BrN
H 1.549 3.018 -0.045
C 1.291 2.106 0.487
H -1.538 0.695 1.346
N -0.102 2.138 0.917
Br 0.102 0.349 3.184
C -1.586 -1.769 0.059
C 0.275 -0.086 0.281
H 2.263 0.423 -0.521
H -0.573 -2.081 -2.422
C 1.278 0.869 -0.403
H -1.293 -0.030 -1.170
C 0.105 -1.547 -1.757
H 0.766 -2.282 -1.294
C -0.678 -0.796 -0.684
H -0.991 -2.557 0.525
C -0.468 0.834 1.263
H 1.974 1.979 1.335
H -2.163 -1.286 0.847
H 0.906 1.148 -1.389
H 0.810 -0.851 0.843
H -2.289 -2.242 -0.627
H -0.350 2.847 1.590
H 0.715 -0.881 -2.364

Vibrational wavenumbers, cm⁻¹: 39, 80, 163, 166, 210, 228, 252, 287, 320, 370, 421, 446, 586, 614, 669, 807, 851, 899, 908, 934, 962, 976, 994, 1020, 1034, 1098, 1122, 1170, 1176, 1202, 1228, 1231, 1247, 1297, 1302, 1314, 1350, 1356, 1384, 1401, 1411, 1427, 1462, 1491, 1494, 1501, 1513, 1518, 1525, 3006, 3008, 3030, 3033, 3057, 3079, 3101, 3106, 3113, 3114, 3120, 3126, 3169, 3586
Zero-point energy: 128.8 kcal/mol
Entropy at 298.15 K (vibrations below 60 cm^-1 counted as 60): 418.1 J/(mol K)
Rotational constants (GHz): 1.589, 0.750, 0.577